Isomers, calculated (isolated molecules, 298.15 K):

C10H16OS (±0.2 kcal/mol):

isomer	relative enthalpy (kcal/mol)
C=C[C@H](S/C=C/CCO)C(=C)C	0.0
C=C[C@H](S/C=C\CCO)C(=C)C	0.7

C4H6O3S (±0.4 kcal/mol):

isomer	relative enthalpy (kcal/mol)
O=CC[C@H](S)C(=O)O	0.0
C#CCOS(C)(=O)=O	56.9

C8H13FN2 (±0.5 kcal/mol):

isomer	relative enthalpy (kcal/mol)
C[C@H]1CC[C@H](NC#N)[C@@H](F)C1	0.0
N#C[C@](N)(CCF)C1CCC1	23.3
CN(C)C#C[C@]1(F)CCN1C	73.9